# Calculated conformers (gas phase, atoms numbered as in the SMILES, hydrogens last, ±0.1 kcal/mol)

## CC(C)O[C@H]1CC[C@H](NN)NCO1

conformer,shape,energy above the lowest (kcal/mol)
1,C1-C2-O4-C5 98°; C2-O4-C5-C6 166°; C7-C8-N9-N10 165°; C8-N9-N10-H28 84°,0.00
2,C1-C2-O4-C5 154°; C2-O4-C5-C6 168°; C7-C8-N9-N10 57°; C8-N9-N10-H28 84°,0.20
3,C1-C2-O4-C5 -141°; C2-O4-C5-C6 165°; C7-C8-N9-N10 70°; C8-N9-N10-H28 -156°,0.67
4,C1-C2-O4-C5 86°; C2-O4-C5-C6 160°; C7-C8-N9-N10 57°; C8-N9-N10-H28 85°,0.87
5,C1-C2-O4-C5 154°; C2-O4-C5-C6 168°; C7-C8-N9-N10 177°; C8-N9-N10-H28 -81°,1.03

## CC(C)O[C@H]1CCCN(C(N)=O)C1

conformer,shape,energy above the lowest (kcal/mol)
1,C1-C2-O4-C5 154°; C2-O4-C5-C6 155°; C8-N9-C10-N11 27°; N9-C10-N11-H28 166°,0.00
2,C1-C2-O4-C5 154°; C2-O4-C5-C6 150°; C8-N9-C10-N11 -170°; N9-C10-N11-H28 -35°,0.34
3,C1-C2-O4-C5 -155°; C2-O4-C5-C6 86°; C8-N9-C10-N11 -170°; N9-C10-N11-H28 -166°,0.35
4,C1-C2-O4-C5 -156°; C2-O4-C5-C6 90°; C8-N9-C10-N11 28°; N9-C10-N11-H28 166°,0.58
5,C1-C2-O4-C5 -84°; C2-O4-C5-C6 155°; C8-N9-C10-N11 -21°; N9-C10-N11-H28 -34°,0.99

## CC(C)O[C@H]1CSC[C@](Cl)(B(O)O)C1

conformer,shape,energy above the lowest (kcal/mol)
1,C1-C2-O4-C5 -65°; C2-O4-C5-C6 122°; C8-C9-B11-O12 -25°; C9-B11-O12-H27 -5°; C9-B11-O13-H28 177°; O4 on C5 equatorial; Cl10 on C9 equatorial; B11 on C9 axial,0.00
2,C1-C2-O4-C5 63°; C2-O4-C5-C6 123°; C8-C9-B11-O12 37°; C9-B11-O12-H27 179°; C9-B11-O13-H28 -175°; O4 on C5 equatorial; Cl10 on C9 equatorial; B11 on C9 axial,1.75
3,C1-C2-O4-C5 -116°; C2-O4-C5-C6 -65°; C8-C9-B11-O12 35°; C9-B11-O12-H27 178°; C9-B11-O13-H28 -177°; O4 on C5 equatorial; Cl10 on C9 equatorial; B11 on C9 axial,3.06
4,C1-C2-O4-C5 155°; C2-O4-C5-C6 155°; C8-C9-B11-O12 178°; C9-B11-O12-H27 -180°; C9-B11-O13-H28 -13°,4.34
5,C1-C2-O4-C5 -82°; C2-O4-C5-C6 155°; C8-C9-B11-O12 -60°; C9-B11-O12-H27 1°; C9-B11-O13-H28 -1°; O4 on C5 axial; Cl10 on C9 axial; B11 on C9 equatorial,6.16

## CC(C)O[C@H]1CSC[C@@](Cl)(B(O)O)C1

conformer,shape,energy above the lowest (kcal/mol)
1,C1-C2-O4-C5 85°; C2-O4-C5-C6 81°; C8-C9-B11-O12 124°; C9-B11-O12-H27 -18°; C9-B11-O13-H28 178°; O4 on C5 axial; Cl10 on C9 equatorial; B11 on C9 axial; hydrogen bond O12-H···O4 1.77 Å,0.00
2,C1-C2-O4-C5 -157°; C2-O4-C5-C6 90°; C8-C9-B11-O12 153°; C9-B11-O12-H27 176°; C9-B11-O13-H28 -176°; O4 on C5 equatorial; Cl10 on C9 axial; B11 on C9 equatorial,6.37
3,C1-C2-O4-C5 -83°; C2-O4-C5-C6 149°; C8-C9-B11-O12 154°; C9-B11-O12-H27 176°; C9-B11-O13-H28 -177°; O4 on C5 equatorial; Cl10 on C9 axial; B11 on C9 equatorial,6.56

## CC(C)OC[C@H](C(F)F)[C@@H](C#N)c1cc(O)nnn1

conformer,shape,energy above the lowest (kcal/mol)
1,C1-C2-O4-C5 166°; C2-O4-C5-C6 -174°; O4-C5-C6-C7 54°; C5-C6-C7-F8 58°; C5-C6-C10-C11 -71°,0.00
2,C1-C2-O4-C5 -170°; C2-O4-C5-C6 171°; O4-C5-C6-C7 175°; C5-C6-C7-F8 58°; C5-C6-C10-C11 65°,0.97
3,C1-C2-O4-C5 -64°; C2-O4-C5-C6 106°; O4-C5-C6-C7 177°; C5-C6-C7-F8 63°; C5-C6-C10-C11 73°,1.67
4,C1-C2-O4-C5 66°; C2-O4-C5-C6 162°; O4-C5-C6-C7 -65°; C5-C6-C7-F8 167°; C5-C6-C10-C11 51°,2.43
5,C1-C2-O4-C5 -71°; C2-O4-C5-C6 -170°; O4-C5-C6-C7 83°; C5-C6-C7-F8 -48°; C5-C6-C10-C11 -44°,3.34

## CC(C)OCC[C@H]1CS[C@H]2OCC[C@H]2[C@H](C)[C@H]1C(=O)n1cnnn1

conformer,shape,energy above the lowest (kcal/mol)
1,C1-C2-O4-C5 167°; C2-O4-C5-C6 -170°; O4-C5-C6-C7 -175°; C5-C6-C7-C8 86°; C15-C17-C18-O19 101°,0.00
2,C1-C2-O4-C5 -78°; C2-O4-C5-C6 177°; O4-C5-C6-C7 -70°; C5-C6-C7-C8 75°; C15-C17-C18-O19 51°,4.23
3,C1-C2-O4-C5 -80°; C2-O4-C5-C6 174°; O4-C5-C6-C7 166°; C5-C6-C7-C8 62°; C15-C17-C18-O19 -120°,5.97
4,C1-C2-O4-C5 -56°; C2-O4-C5-C6 -178°; O4-C5-C6-C7 55°; C5-C6-C7-C8 48°; C15-C17-C18-O19 -127°,6.05